Bonds broken and formed, calculated (gas phase, 298.15 K, bond dissociation enthalpies in kcal/mol, ±0.5 kcal/mol)

[N-]=[N+]=CCCCCC(=O)O + BrBr (bromine) -> O=C(O)Br + [N-]=[N+]=CCCCCBr: ΔH -0.9 kcal/mol
  broken: C-C in [N-]=[N+]=CCCCCC(=O)O 93.0, Br-Br in BrBr (bromine) 46.0
  formed: C-Br in O=C(O)Br 68.8, C-Br in [N-]=[N+]=CCCCCBr 71.1